# Calculated electron affinities of radicals (gas phase, 298.15 K, ±0.5 kcal/mol)

radical: anion; electron affinity (kcal/mol)
CC(C)(C)C1[N]C1C1CO1: CC(C)(C)C1[N-]C1C1CO1; 32.4
[CH2]C(=O)OC(Cl)CC: [CH2-]C(=O)OC(Cl)CC; 51.7
[C]#CC(C)=CF: [C-]#CC(C)=CF; 71.7
[C]#CCC=NCC(C)(C)C: [C-]#CCC=NCC(C)(C)C; 71.8